**Computed tautomers (gas phase, 298.15 K, machine-learned potential, ±3 kJ/mol)**

tautomer A: tautomer B; ΔH (A to B) (kJ/mol); ΔG (A to B) (kJ/mol); B at equilibrium (%)
CC(=O)Oc1ccncc1[N+](=O)[O-]: C=C(O)Oc1ccncc1[N+](=O)[O-]; 105.9; 108.1; <1
COC(CC(N)=O)=NCc1ccc(N)cc1: COC(CC(=N)O)=NCc1ccc(N)cc1; 57.5; 58.9; <1
COC(CC(N)=O)=NCc1ccc(N)cc1: COC(C=C(N)O)=NCc1ccc(N)cc1; 42.9; 45.4; <1
COC(CC(N)=O)=NCc1ccc(N)cc1: COC(=CC(=N)O)NCc1ccc(N)cc1; 70.7; 72.9; <1
COC(CC(N)=O)=NCc1ccc(N)cc1: COC(=CC(N)=O)NCc1ccc(N)cc1; 1.2; 3.4; 20
NC(=O)C1C=CCCC1Br: N=C(O)C1C=CCCC1Br; 47.6; 49.1; <1
NC(=O)C1C=CCCC1Br: NC(O)=C1C=CCCC1Br; 60.1; 60.3; <1
CSCC(=O)OCC(C)(C)C: CSC=C(O)OCC(C)(C)C; 85.1; 84.8; <1